Geometry and vibrations (calculated, gas phase, Å, at the energy minimum)

CC[C@@H]1[C@H](/C=N\O[Si](C)(C)C)[C@@]2(N)NCO[C@@H]12, C11H23N3O2Si

Vibrational wavenumbers, cm⁻¹: 22, 27, 43, 59, 79, 115, 129, 130, 149, 154, 156, 170, 187, 195, 204, 230, 244, 260, 275, 283, 299, 307, 349, 387, 429, 452, 484, 537, 608, 645, 676, 695, 699, 702, 715, 729, 768, 770, 783, 803, 836, 854, 870, 872, 880, 883, 899, 920, 927, 959, 971, 980, 999, 1027, 1058, 1076, 1102, 1115, 1129, 1154, 1182, 1198, 1213, 1242, 1261, 1282, 1288, 1290, 1295, 1301, 1315, 1326, 1339, 1356, 1367, 1387, 1401, 1418, 1453, 1460, 1461, 1466, 1467, 1469, 1479, 1496, 1507, 1512, 1537, 1654, 1673, 3025, 3029, 3031, 3032, 3034, 3040, 3068, 3079, 3088, 3091, 3108, 3110, 3113, 3115, 3115, 3120, 3121, 3126, 3144, 3188, 3486, 3493, 3582
Zero-point energy: 896.5 kJ/mol
Entropy at 298.15 K (vibrations below 60 cm^-1 counted as 60): 612.7 J/(mol K)
Rotational constants (GHz): 0.713, 0.233, 0.218

40
CC[C@@H]1[C@H](/C=N\O[Si](C)(C)C)[C@@]2(N)NCO[C@@H]12
H 1.0129 -2.2676 0.6903
H 2.6254 2.2904 -0.2802
H 1.1511 0.7251 1.2701
H -4.6915 -0.7958 1.1116
H -4.0266 0.0745 -2.2660
H -2.7906 3.0584 0.5122
C 1.1136 -1.5609 2.7277
Si -3.0983 0.6792 -0.0678
H 4.2151 0.5517 -1.9738
N -1.2467 -0.5440 -1.3180
H 3.3235 -1.2405 0.7325
H 0.8722 1.1354 -1.0640
H -0.3685 -1.3103 1.1808
H -3.7704 1.8173 -2.1502
C -4.1082 0.9361 -1.6040
C 1.0764 0.0842 -0.8647
H 3.7034 -1.8068 -1.8268
H 0.7552 -0.7227 3.3257
H 0.2451 -1.5755 -2.1265
H -2.4916 2.0214 1.9085
H -3.0568 -0.9979 1.7440
O -1.4691 0.5526 -0.4565
C 0.0052 -0.7324 -1.4916
C 0.7165 -1.3874 1.2684
H 4.3877 2.3160 -0.5431
C 1.3557 -0.1539 0.6580
C -3.1343 2.1686 1.0401
H 2.5661 -1.3373 -2.9076
C 3.5110 1.6800 -0.4716
H 0.6963 -2.4760 3.1453
N 2.7500 -1.4807 -1.9222
H -3.5033 -1.7331 0.2016
O 3.7022 0.7635 0.6125
C 2.5525 -0.2682 -1.1856
C -3.6383 -0.8542 0.8323
H 2.1972 -1.6052 2.8414
H -5.1617 1.0764 -1.3557
H -4.1457 2.3618 1.4007
N 3.3087 0.8937 -1.6696
C 2.8586 -0.3361 0.3420

C#CN(CC)C(=O)O, C5H7NO2

Vibrational wavenumbers, cm⁻¹: 52, 102, 111, 156, 229, 325, 375, 449, 470, 526, 548, 561, 611, 678, 750, 778, 799, 976, 1079, 1117, 1162, 1250, 1274, 1369, 1396, 1422, 1467, 1493, 1502, 1512, 1801, 2210, 3047, 3087, 3124, 3132, 3154, 3474, 3810
Zero-point energy: 307.3 kJ/mol
Entropy at 298.15 K (vibrations below 60 cm^-1 counted as 60): 382.8 J/(mol K)
Rotational constants (GHz): 2.319, 2.203, 1.235

15
C#CN(CC)C(=O)O
C 0.2912 -0.4577 1.5231
C 0.1330 -0.8193 -0.8849
H 0.4314 0.0094 3.3049
H 0.3394 -1.8447 -0.5927
O -0.1121 -1.5705 1.7584
H 1.4143 3.4415 -0.4958
O 0.6000 0.4492 2.4647
H -1.5549 -1.2548 -2.1436
H -1.5293 0.3973 -1.5187
C 1.1417 2.4425 -0.2675
H 0.7974 -0.5435 -1.7005
H -1.9696 -0.9487 -0.4541
N 0.4983 0.0288 0.2565
C -1.3218 -0.6432 -1.2734
C 0.8412 1.3137 0.0236

CSCC#C[C@@H]1CCCC[C@@H]1O[C@@H](C)NO, C12H21NO2S

Vibrational wavenumbers, cm⁻¹: 16, 34, 38, 67, 75, 93, 110, 127, 140, 188, 200, 212, 254, 256, 260, 270, 310, 324, 342, 373, 398, 407, 444, 458, 488, 540, 556, 605, 647, 704, 746, 765, 803, 856, 864, 867, 882, 921, 936, 943, 961, 989, 1009, 1011, 1028, 1050, 1071, 1099, 1109, 1114, 1156, 1160, 1166, 1184, 1206, 1221, 1245, 1266, 1268, 1280, 1316, 1332, 1338, 1347, 1361, 1362, 1375, 1388, 1390, 1397, 1402, 1416, 1427, 1463, 1474, 1477, 1487, 1491, 1495, 1496, 1498, 1507, 1508, 2306, 3020, 3024, 3026, 3035, 3037, 3039, 3040, 3040, 3052, 3054, 3082, 3085, 3091, 3095, 3106, 3121, 3130, 3144, 3144, 3455, 3840
Zero-point energy: 842.3 kJ/mol
Entropy at 298.15 K (vibrations below 60 cm^-1 counted as 60): 576.2 J/(mol K)
Rotational constants (GHz): 0.451, 0.372, 0.239

37
CSCC#C[C@@H]1CCCC[C@@H]1O[C@@H](C)NO
H -1.1744 0.1960 3.7028
H -3.0545 2.3087 -1.4241
H -2.3753 1.3533 3.1047
C -0.3435 -1.5881 0.1673
C 3.1349 -0.4628 0.2112
H 3.8181 -0.4032 1.0588
C -1.8207 0.4492 2.8641
H -0.1298 -1.1224 -1.8440
H 3.6837 -0.1003 -0.6634
H 1.3759 0.7366 -1.5971
C 0.4819 -1.1013 -0.9389
H -2.1390 2.7562 0.0299
H -1.2313 0.6156 1.9645
H 1.3935 -3.0097 -1.3535
C -1.0730 1.4987 -1.3269
H -0.8269 2.7301 -3.9919
O -0.1693 1.1795 -0.3015
C 1.7168 -1.9829 -1.1839
O -1.3482 2.8677 -3.1990
H -1.2601 0.6469 -1.9850
H -2.5665 -3.0743 2.0044
H 2.2255 1.4733 0.5830
H 1.4183 0.1272 1.3787
S -3.0426 -0.8435 2.5898
H 3.5724 -2.5320 -0.2393
C -1.0501 -1.9328 1.0836
H 2.2330 -2.3004 0.8748
C -2.3565 1.9498 -0.6715
H 2.2030 -1.6391 -2.1012
H -2.8066 1.1229 -0.1239
C -1.9209 -2.2225 2.2135
N -0.4227 2.5202 -2.1548
C 0.9255 0.3514 -0.6766
C 2.7051 -1.9054 -0.0283
H -1.3333 -2.4580 3.1010
H -0.3684 3.3629 -1.5875
C 1.9258 0.4323 0.4600

CSCC#C[C@@H]1CCCC[C@H]1O[C@H](C)NO, C12H21NO2S

Vibrational wavenumbers, cm⁻¹: 24, 28, 39, 51, 58, 82, 90, 122, 153, 196, 202, 226, 242, 256, 264, 278, 282, 329, 330, 350, 382, 418, 442, 455, 492, 524, 546, 550, 600, 706, 756, 783, 824, 856, 862, 866, 884, 918, 933, 956, 971, 979, 997, 1008, 1026, 1061, 1073, 1102, 1118, 1138, 1148, 1169, 1182, 1189, 1210, 1219, 1236, 1264, 1269, 1280, 1313, 1329, 1336, 1349, 1354, 1359, 1371, 1378, 1387, 1396, 1398, 1407, 1432, 1461, 1473, 1476, 1490, 1492, 1492, 1495, 1496, 1502, 1508, 2303, 3016, 3020, 3023, 3027, 3032, 3037, 3038, 3044, 3048, 3068, 3081, 3083, 3091, 3094, 3104, 3126, 3126, 3143, 3144, 3454, 3840
Zero-point energy: 841.2 kJ/mol
Entropy at 298.15 K (vibrations below 60 cm^-1 counted as 60): 582.7 J/(mol K)
Rotational constants (GHz): 0.484, 0.326, 0.231

37
CSCC#C[C@@H]1CCCC[C@H]1O[C@H](C)NO
H -2.2153 1.5021 2.9624
H -0.2348 3.8960 0.0046
N 1.6402 2.0942 -0.8349
H -2.9540 0.0015 3.5133
H -0.9263 -3.3301 -2.3550
S -0.7708 0.1930 4.3658
H -1.6499 2.8555 -0.2634
C -0.5311 -2.7057 -0.3374
H 1.0341 -0.4020 -0.4354
H 1.4666 -0.4404 -2.8372
H -0.1829 -0.9625 -3.1581
C 0.1905 -0.4262 -1.1330
C -1.7129 -0.1868 1.8200
C -0.6417 3.0887 -0.6003
C 0.2339 1.8649 -0.4845
H -1.7885 -1.1950 -1.2179
H 1.3552 -2.9155 -3.2304
C 0.6231 0.9416 3.5114
H 2.9200 2.6338 0.4518
H 0.2866 -2.7489 0.3878
O 2.1469 3.0722 0.0917
H 0.2301 -4.3448 -1.5097
C -1.3845 -0.6579 0.7572
H 0.2314 1.4844 0.5386
C 1.0533 -2.4955 -2.2705
H 0.8580 0.3841 2.6069
H 1.9262 -2.5490 -1.6130
O -0.2526 0.9041 -1.3841
H -0.6881 3.4080 -1.6417
H 1.4698 0.8965 4.1923
C 0.6431 -1.0376 -2.4452
H -1.3620 -3.2670 0.0898
C -0.0811 -3.3106 -1.6608
H 1.6463 2.5798 -1.7288
H 0.4186 1.9823 3.2655
C -2.0454 0.4330 3.0953
C -0.9518 -1.2404 -0.5133